Reaction thermochemistry, computed (gas phase, 298.15 K, from a machine-learned potential, ±0.7 kcal/mol)

reaction: reaction enthalpy (kcal/mol)
CSCCCS(C)(=O)=O + ClCl -> CSCCCS(=O)(=O)CCl + Cl: -23.0
NC(C(=O)OCF)[N+](=O)[O-] + ClCl -> NC(Cl)(C(=O)OCF)[N+](=O)[O-] + Cl: -23.8
NC(=O)C1CC(N)CO1 + O -> N + NC1COC(C(=O)O)C1: 3.3
CCCC(=O)N(C)C + ClCl -> CN(C)C(=O)CCCCl + Cl: -30.4
O=[N+]([O-])c1ccc(C=S)cc1 + ClCl -> O=[N+]([O-])c1ccc(C=S)c(Cl)c1 + Cl: -26.5
C=Cc1ccc([Si](C)(C)C)c(F)c1 + C -> C=C + Cc1ccc([Si](C)(C)C)c(F)c1: 6.9